Calculated conformers of O=C(Oc1ncon1)[C@]12NCC[C@]13CCNC[C@H]3CNCS2 (isolated molecules, atoms numbered as in the SMILES, hydrogens last, from a machine-learned potential, ±0.4 kJ/mol)

| conformer | shape | ΔE (kJ/mol) |
| --- | --- | --- |
| 1 | O1-C2-O3-C4 6°; C2-O3-C4-N5 78°; O1-C2-C9-N10 -1°; C12 on C13 axial; C9 on C13 equatorial; C19 on C18 equatorial; hydrogen bond N10-H···O1 2.18 Å | 0.00 |
| 2 | O1-C2-O3-C4 -3°; C2-O3-C4-N5 -82°; O1-C2-C9-N10 4°; C12 on C13 axial; C9 on C13 equatorial; C19 on C18 equatorial | 9.46 |
| 3 | O1-C2-O3-C4 3°; C2-O3-C4-N5 75°; O1-C2-C9-N10 180°; C12 on C13 axial; C9 on C13 equatorial; C19 on C18 equatorial | 11.54 |
| 4 | O1-C2-O3-C4 -5°; C2-O3-C4-N5 -79°; O1-C2-C9-N10 -178°; C12 on C13 axial; C9 on C13 equatorial; C19 on C18 equatorial | 12.00 |
| 5 | O1-C2-O3-C4 3°; C2-O3-C4-N5 79°; O1-C2-C9-N10 -19° | 19.31 |